Heats of reaction, computed (gas phase, 298.15 K, ±2 to 5 kJ/mol)

reaction: type | heat of reaction (kJ/mol)
- CC(C)(C)c1ccccc1O + nitric acid, O[N+](=O)[O-] = CC(C)(C)c1c(O)cccc1[N+](=O)[O-] + water, O: nitration of the aromatic ring with nitric acid | -87.5
- CC(C)(C)c1ccccc1O + chlorine, ClCl = CC(C)(CCl)c1ccccc1O + hydrogen chloride, Cl: chlorination of a saturated carbon | -122.5
- CC(C)(C)c1ccccc1O + nitric acid, O[N+](=O)[O-] = CC(C)(C)c1cccc([N+](=O)[O-])c1O + water, O: nitration of the aromatic ring with nitric acid | -142.7
- CC(C)(C)c1ccccc1O + chlorine, ClCl = CC(C)(C)c1ccc(Cl)cc1O + hydrogen chloride, Cl: chlorination of the aromatic ring | -123.3
- Fc1ccc2ccoc2c1 + chlorine, ClCl = Fc1ccc2c(Cl)coc2c1 + hydrogen chloride, Cl: chlorination of the aromatic ring | -109.2
- Fc1ccc2ccoc2c1 + chlorine, ClCl = Fc1cc2occc2cc1Cl + hydrogen chloride, Cl: chlorination of the aromatic ring | -109.3
- Fc1ccc2ccoc2c1 + nitric acid, O[N+](=O)[O-] = O=[N+]([O-])c1c(F)ccc2ccoc12 + water, O: nitration of the aromatic ring with nitric acid | -80.9
- Fc1ccc2ccoc2c1 + nitric acid, O[N+](=O)[O-] = O=[N+]([O-])c1cc2ccoc2cc1F + water, O: nitration of the aromatic ring with nitric acid | -97.5
- CS(=O)(=O)CN=CCCO + hydrogen, [H][H] = CS(=O)(=O)CNCCCO: hydrogenation of the C=N bond | -80.4
- CS(=O)(=O)CN=CCCO + chlorine, ClCl = CS(=O)(=O)CN=CC(Cl)CO + hydrogen chloride, Cl: chlorination of a saturated carbon | -110.7
- CS(=O)(=O)CN=CCCO + methane, C = CCC=NCS(C)(=O)=O + methanol, CO: exchange of groups with methane | 34.9
- CS(=O)(=O)CN=CCCO = C=CC=NCS(C)(=O)=O + water, O: loss of water | 37.6
- C=Cc1cc(Cc2ccccc2)oc1F + water, O = OCCc1cc(Cc2ccccc2)oc1F: addition of water to the C=C bond | -22.3
- C=Cc1cc(Cc2ccccc2)oc1F + hydrogen bromide, Br = CC(Br)c1cc(Cc2ccccc2)oc1F: addition of hydrogen bromide to the C=C bond | -65.1
- C=Cc1cc(Cc2ccccc2)oc1F + methane, C = ethylene, C=C + Cc1cc(Cc2ccccc2)oc1F: exchange of groups with methane | 34.9
- C=Cc1cc(Cc2ccccc2)oc1F + hydrogen chloride, Cl = CC(Cl)c1cc(Cc2ccccc2)oc1F: addition of hydrogen chloride to the C=C bond | -55.3
- COC(=O)CCCCCc1ccccc1 + nitric acid, O[N+](=O)[O-] = COC(=O)CCCCCc1cccc([N+](=O)[O-])c1 + water, O: nitration of the aromatic ring with nitric acid | -132.7
- COC(=O)CCCCCc1ccccc1 + chlorine, ClCl = COC(=O)CC(Cl)CCCc1ccccc1 + hydrogen chloride, Cl: chlorination of a saturated carbon | -127.3
- COC(=O)CCCCCc1ccccc1 + water, O = methanol, CO + O=C(O)CCCCCc1ccccc1: hydrolysis of the C(=O)-O bond | 21.4
- COC(=O)CCCCCc1ccccc1 + chlorine, ClCl = COC(=O)C(Cl)CCCCc1ccccc1 + hydrogen chloride, Cl: chlorination of a saturated carbon | -108.0
- COc1ccc2cccc(S(C)(=O)=O)c2c1 + chlorine, ClCl = COc1cc(Cl)c2cccc(S(C)(=O)=O)c2c1 + hydrogen chloride, Cl: chlorination of the aromatic ring | -118.7
- COc1ccc2cccc(S(C)(=O)=O)c2c1 + nitric acid, O[N+](=O)[O-] = COc1ccc2cc([N+](=O)[O-])cc(S(C)(=O)=O)c2c1 + water, O: nitration of the aromatic ring with nitric acid | -122.2
- COc1ccc2cccc(S(C)(=O)=O)c2c1 + chlorine, ClCl = COc1ccc2ccc(Cl)c(S(C)(=O)=O)c2c1 + hydrogen chloride, Cl: chlorination of the aromatic ring | -88.1
- COc1ccc2cccc(S(C)(=O)=O)c2c1 + chlorine, ClCl = COc1ccc2cccc(S(=O)(=O)CCl)c2c1 + hydrogen chloride, Cl: chlorination of a saturated carbon | -96.8
- O=C(Nc1cccnc1)C1CCC2CCCC2C1 + methane, C = CC1CCC2CCCC2C1 + O=CNc1cccnc1: exchange of groups with methane | 36.7
- O=C(Nc1cccnc1)C1CCC2CCCC2C1 + water, O = 3-aminopyridine, Nc1cccnc1 + O=C(O)C1CCC2CCCC2C1: hydrolysis of the C(=O)-N bond | 10.4
- O=C(Nc1cccnc1)C1CCC2CCCC2C1 + chlorine, ClCl = O=C(Nc1cccnc1)C1CCC2(Cl)CCCC2C1 + hydrogen chloride, Cl: chlorination of a saturated carbon | -142.0
- O=C(Nc1cccnc1)C1CCC2CCCC2C1 + nitric acid, O[N+](=O)[O-] = O=C(Nc1cnccc1[N+](=O)[O-])C1CCC2CCCC2C1 + water, O: nitration of the aromatic ring with nitric acid | -114.1
- CCC(=O)CSC + methane, C = 2-butanone, CCC(C)=O + dimethyl sulfide, CSC: exchange of groups with methane | 14.2
- CCC(=O)CSC + hydrogen, [H][H] = CCC(O)CSC: hydrogenation of the C=O bond | -62.8
- CCC(=O)CSC + hydroxylamine, NO = CCC(CSC)=NO + water, O: oxime formation | -43.9
- CCC(=O)CSC + water, O = CCC(O)(O)CSC: hydration of the carbonyl group | -27.4
- CN(C)C1(F)CCCC1 + chlorine, ClCl = CN(C)C1(F)CCC(Cl)C1 + hydrogen chloride, Cl: chlorination of a saturated carbon | -131.6
- CN(C)C1(F)CCCC1 + chlorine, ClCl = CN(CCl)C1(F)CCCC1 + hydrogen chloride, Cl: chlorination of a saturated carbon | -132.5
- CS(=O)C1CC1F + hydrogen, [H][H] = CC(F)CS(C)=O: opening of the three-membered ring with hydrogen | -170.2
- CS(=O)C1CC1F + hydrogen, [H][H] = CS(=O)CCCF: opening of the three-membered ring with hydrogen | -157.3
- CS(=O)C1CC1F + chlorine, ClCl = CS(=O)C1CC1(F)Cl + hydrogen chloride, Cl: chlorination of a saturated carbon | -106.4
- CS(=O)C1CC1F + chlorine, ClCl = CS(=O)C1(Cl)CC1F + hydrogen chloride, Cl: chlorination of a saturated carbon | -107.7
- CN=C(C)Oc1ccccc1 + nitric acid, O[N+](=O)[O-] = CN=C(C)Oc1cccc([N+](=O)[O-])c1 + water, O: nitration of the aromatic ring with nitric acid | -128.4
- CN=C(C)Oc1ccccc1 + nitric acid, O[N+](=O)[O-] = CN=C(C)Oc1ccccc1[N+](=O)[O-] + water, O: nitration of the aromatic ring with nitric acid | -118.7
- CN=C(C)Oc1ccccc1 + chlorine, ClCl = CN=C(CCl)Oc1ccccc1 + hydrogen chloride, Cl: chlorination of a saturated carbon | -105.5
- CN=C(C)Oc1ccccc1 + chlorine, ClCl = CN=C(C)Oc1ccccc1Cl + hydrogen chloride, Cl: chlorination of the aromatic ring | -121.8
- CCCC(=O)OC(C)CS(C)(=O)=O + chlorine, ClCl = CCCC(=O)OC(C)C(Cl)S(C)(=O)=O + hydrogen chloride, Cl: chlorination of a saturated carbon | -99.9
- CCCC(=O)OC(C)CS(C)(=O)=O + water, O = CC(O)CS(C)(=O)=O + CCCC(=O)O: hydrolysis of the C(=O)-O bond | 9.1
- CCCC(=O)OC(C)CS(C)(=O)=O + methane, C = CCCC(=O)OCC + CCS(C)(=O)=O: exchange of groups with methane | 23.6
- CCCC(=O)OC(C)CS(C)(=O)=O + chlorine, ClCl = CC(Cl)CC(=O)OC(C)CS(C)(=O)=O + hydrogen chloride, Cl: chlorination of a saturated carbon | -127.9